Geometry, calculated (isolated molecules, Å, at the energy minimum)

25
C13H10BrN
C -2.1035 -0.0682 0.1188
C -0.9584 -0.9973 -0.1580
C -2.7086 0.6616 -0.8192
C 0.8420 0.7276 0.2323
H 2.4086 2.1426 0.6231
H 0.3709 1.3392 -0.5270
H -3.1758 0.5462 -2.9062
C 2.5888 0.3915 1.8536
C 3.7698 0.8594 2.5196
C 0.2938 -0.5153 0.5566
H 0.0533 -1.8814 -1.9117
C -2.3136 0.6086 -2.2484
C -1.2953 -0.4221 -2.5676
Br -1.5692 2.3915 -2.7539
H -1.0460 -0.5575 -3.6111
H -1.2004 -1.9816 0.2553
H 0.4875 -2.2599 1.7891
C 0.9065 -1.2959 1.5329
C 1.9819 1.1825 0.8738
C 2.0498 -0.8506 2.1842
H -3.5148 1.3331 -0.5573
N 4.7239 1.2388 3.0556
H -2.4232 0.0132 1.1502
C -0.6919 -1.1494 -1.6267
H 2.5241 -1.4564 2.9422
SMILES: N#Cc1ccc([C@H]2C=C[C@@H](Br)C=C2)cc1

21
C8H12S
H -1.6855 -1.0054 1.5283
H 1.7138 0.6209 1.2244
H 2.6501 1.8870 -0.8231
S 2.7775 0.7640 -1.5413
C -0.8607 -0.4302 1.1078
C -3.4020 1.0678 -0.8130
C 1.3967 -0.1198 -0.7582
C 1.6272 -0.3518 0.7300
H -1.1452 -1.1903 -0.8755
H -4.3149 1.5842 -0.9764
C -2.3679 0.4750 -0.6307
H 0.4340 -2.1337 0.9028
H -0.8607 0.5430 1.6054
H -0.0956 0.7065 -2.0804
H 2.5730 -0.8718 0.8792
H 0.0914 1.5749 -0.5649
C -1.0985 -0.2096 -0.3900
H 0.6368 -1.2675 2.4137
C 0.0653 0.5767 -1.0113
H 1.3959 -1.0863 -1.2715
C 0.4694 -1.1335 1.3446
SMILES: C#C[C@@H]1CCC[C@H](S)C1